# Heats of reaction, calculated (gas phase, 298.15 K, from a machine-learned potential, ±1 kcal/mol)

reaction: reaction enthalpy (kcal/mol), ΔG (kcal/mol)
CCOC(NO)c1nc(C#N)nc(Oc2cc(F)ncc2O)n1 + O ⇌ CCOC(NO)c1nc(Oc2cc(F)ncc2O)nc(C(N)=O)n1: -23.5, -12.0
CCOC(NO)c1nc(C#N)nc(Oc2cc(F)ncc2O)n1 + ClCl ⇌ CCOC(Cl)(NO)c1nc(C#N)nc(Oc2cc(F)ncc2O)n1 + Cl: -30.3, -29.8
CCOC(O)C1(N)CCCCC1(CO)S(C)(=O)=O ⇌ CCOC(=O)C1(N)CCCCC1(CO)S(C)(=O)=O + [H][H]: 2.5, -6.3
CCOC(O)C1(N)CCCCC1(CO)S(C)(=O)=O ⇌ CCOC(O)C1(N)CCCCC1(C=O)S(C)(=O)=O + [H][H]: 18.5, 9.0
CCOC(OC1(C#N)CC1N(C)C)B(O)O + O ⇌ CCOC(OC1(C(N)=O)CC1N(C)C)B(O)O: -19.0, -6.9
CCOC(OC1(C#N)CC1N(C)C)B(O)O + ClCl ⇌ CCOC(OC1(C#N)CC1N(C)CCl)B(O)O + Cl: -30.6, -30.9
CCOC(OC1CCCCC1)[N+](=O)[O-] + C ⇌ CC + COC(OC1CCCCC1)[N+](=O)[O-]: 5.5, 4.5
CCOC(OC1CCCCC1)[N+](=O)[O-] + ClCl ⇌ CCOC(Cl)(OC1CCCCC1)[N+](=O)[O-] + Cl: -27.6, -26.5
CCOC(Oc1n[nH]c(COC#N)n1)C1CCNC1 + O ⇌ CCOC(Oc1n[nH]c(COC(N)=O)n1)C1CCNC1: -45.2, -33.5
CCOC(Oc1n[nH]c(COC#N)n1)C1CCNC1 + C ⇌ CCOC(Oc1n[nH]c(C)n1)C1CCNC1 + COC#N: 1.7, -2.0
CCOC1(B(O)O)CC(CBr)CC(C(F)(F)F)C1 + ClCl ⇌ OB(O)C1(OCCCl)CC(CBr)CC(C(F)(F)F)C1 + Cl: -21.1, -20.2
CCOC1(B(O)O)CC(CBr)CC(C(F)(F)F)C1 + Cl ⇌ CCOC1(B(O)O)CC(CCl)CC(C(F)(F)F)C1 + Br: 2.5, 2.4
CCOC1(Br)CCC(S(=O)(=O)c2ncccc2OC)N1 + O[N+](=O)[O-] ⇌ CCOC1(Br)CCC(S(=O)(=O)c2nc([N+](=O)[O-])ccc2OC)N1 + O: -30.2, -28.3
CCOC1(Br)CCC(S(=O)(=O)c2ncccc2OC)N1 + N ⇌ CCOC1(N)CCC(S(=O)(=O)c2ncccc2OC)N1 + Br: 4.4, 4.9
CCOC1(C(=O)NC2CCCCC2)CCCNC1 + C ⇌ CC + COC1(C(=O)NC2CCCCC2)CCCNC1: 9.9, 8.9
CCOC1(C(=O)NC2CCCCC2)CCCNC1 + O ⇌ CCOC1(C(=O)O)CCCNC1 + NC1CCCCC1: 6.2, 5.0
CCOC1(C(C)=O)CCCCCC1Nc1ccccn1 + ClCl ⇌ CCOC1(C(C)=O)CCCCCC1Nc1cccc(Cl)n1 + Cl: -29.8, -28.8
CCOC1(C(C)=O)CCCCCC1Nc1ccccn1 + O[N+](=O)[O-] ⇌ CCOC1(C(C)=O)CCCCCC1Nc1ncccc1[N+](=O)[O-] + O: -31.0, -29.2
CCOC1(C(F)F)CCC2(S(N)(=O)=O)CCNC12 + C ⇌ CCOC1(C)CCC2(S(N)(=O)=O)CCNC12 + FCF: 6.2, 3.7
CCOC1(C(F)F)CCC2(S(N)(=O)=O)CCNC12 + C ⇌ CC + COC1(C(F)F)CCC2(S(N)(=O)=O)CCNC12: 4.9, 3.7